## Computed conformers (isolated molecules, atoms numbered as in the SMILES, hydrogens last, from a machine-learned potential, ±0.004 eV)

### COC(=O)/C=C/CS

{"conformer": "1", "shape": "C1-O2-C3-O4 0°; O2-C3-C5-C6 -179°; C5-C6-C7-S8 -117°; C6-C7-S8-H16 58°", "energy_above_the_lowest_ev": 0.000}
{"conformer": "2", "shape": "C1-O2-C3-O4 0°; O2-C3-C5-C6 -1°; C5-C6-C7-S8 117°; C6-C7-S8-H16 -59°", "energy_above_the_lowest_ev": 0.020}
{"conformer": "3", "shape": "C1-O2-C3-O4 0°; O2-C3-C5-C6 -180°; C5-C6-C7-S8 2°; C6-C7-S8-H16 67°", "energy_above_the_lowest_ev": 0.032}
{"conformer": "4", "shape": "C1-O2-C3-O4 0°; O2-C3-C5-C6 179°; C5-C6-C7-S8 112°; C6-C7-S8-H16 63°", "energy_above_the_lowest_ev": 0.040}

### NC(=O)c1nc([N+](=O)[O-])n(C(=O)O)n1

{"conformer": "1", "shape": "H15-N1-C2-O3 179°; N1-C2-C4-N5 1°; N5-C6-N7-O8 95°; C6-N10-C11-O12 -1°; N10-C11-O13-H17 1°; hydrogen bond O13-H···N14 2.03 Å", "energy_above_the_lowest_ev": 0.000}
{"conformer": "2", "shape": "H15-N1-C2-O3 180°; N1-C2-C4-N5 -1°; N5-C6-N7-O8 79°; C6-N10-C11-O12 4°; N10-C11-O13-H17 -179°", "energy_above_the_lowest_ev": 0.106}
{"conformer": "3", "shape": "H15-N1-C2-O3 -179°; N1-C2-C4-N5 -180°; N5-C6-N7-O8 -90°; C6-N10-C11-O12 0°; N10-C11-O13-H17 0°; hydrogen bond O13-H···N14 2.06 Å", "energy_above_the_lowest_ev": 0.136}
{"conformer": "4", "shape": "H15-N1-C2-O3 -1°; N1-C2-C4-N5 180°; N5-C6-N7-O8 92°; C6-N10-C11-O12 179°; N10-C11-O13-H17 180°", "energy_above_the_lowest_ev": 0.164}
{"conformer": "5", "shape": "H15-N1-C2-O3 0°; N1-C2-C4-N5 1°; N5-C6-N7-O8 104°; C6-N10-C11-O12 173°; N10-C11-O13-H17 178°", "energy_above_the_lowest_ev": 0.166}

### C=CCOCC=O

{"conformer": "1", "shape": "C1-C2-C3-O4 -123°; C2-C3-O4-C5 70°; C3-O4-C5-C6 179°; O4-C5-C6-O7 -179°", "energy_above_the_lowest_ev": 0.000}
{"conformer": "2", "shape": "C1-C2-C3-O4 -1°; C2-C3-O4-C5 -180°; C3-O4-C5-C6 179°; O4-C5-C6-O7 178°", "energy_above_the_lowest_ev": 0.010}
{"conformer": "3", "shape": "C1-C2-C3-O4 -122°; C2-C3-O4-C5 70°; C3-O4-C5-C6 74°; O4-C5-C6-O7 -4°", "energy_above_the_lowest_ev": 0.013}
{"conformer": "4", "shape": "C1-C2-C3-O4 127°; C2-C3-O4-C5 171°; C3-O4-C5-C6 72°; O4-C5-C6-O7 -3°", "energy_above_the_lowest_ev": 0.041}
{"conformer": "5", "shape": "C1-C2-C3-O4 -123°; C2-C3-O4-C5 -174°; C3-O4-C5-C6 75°; O4-C5-C6-O7 -3°", "energy_above_the_lowest_ev": 0.042}

### C=CCNc1cccc(O)c1

{"conformer": "1", "shape": "C1-C2-C3-N4 -2°; C2-C3-N4-C5 -89°; C3-N4-C5-C6 -161°; C8-C9-O10-H21 0°", "energy_above_the_lowest_ev": 0.000}
{"conformer": "2", "shape": "C1-C2-C3-N4 0°; C2-C3-N4-C5 70°; C3-N4-C5-C6 -167°; C8-C9-O10-H21 0°", "energy_above_the_lowest_ev": 0.002}
{"conformer": "3", "shape": "C1-C2-C3-N4 -2°; C2-C3-N4-C5 -89°; C3-N4-C5-C6 -158°; C8-C9-O10-H21 -180°", "energy_above_the_lowest_ev": 0.006}
{"conformer": "4", "shape": "C1-C2-C3-N4 121°; C2-C3-N4-C5 -178°; C3-N4-C5-C6 -18°; C8-C9-O10-H21 0°", "energy_above_the_lowest_ev": 0.007}
{"conformer": "5", "shape": "C1-C2-C3-N4 0°; C2-C3-N4-C5 70°; C3-N4-C5-C6 16°; C8-C9-O10-H21 1°", "energy_above_the_lowest_ev": 0.008}

### NC(=O)C/N=C\CS

{"conformer": "1", "shape": "H9-N1-C2-O3 -180°; N1-C2-C4-N5 -3°; C2-C4-N5-C6 -171°; N5-C6-C7-S8 112°; C6-C7-S8-H16 -59°", "energy_above_the_lowest_ev": 0.000}
{"conformer": "2", "shape": "H9-N1-C2-O3 -180°; N1-C2-C4-N5 -5°; C2-C4-N5-C6 -165°; N5-C6-C7-S8 109°; C6-C7-S8-H16 -60°", "energy_above_the_lowest_ev": 0.000}
{"conformer": "3", "shape": "H9-N1-C2-O3 -180°; N1-C2-C4-N5 -2°; C2-C4-N5-C6 -179°; N5-C6-C7-S8 -86°; C6-C7-S8-H16 -59°", "energy_above_the_lowest_ev": 0.025}
{"conformer": "4", "shape": "H9-N1-C2-O3 180°; N1-C2-C4-N5 -1°; C2-C4-N5-C6 -171°; N5-C6-C7-S8 92°; C6-C7-S8-H16 173°", "energy_above_the_lowest_ev": 0.055}
{"conformer": "5", "shape": "H9-N1-C2-O3 -8°; N1-C2-C4-N5 -106°; C2-C4-N5-C6 -88°; N5-C6-C7-S8 116°; C6-C7-S8-H16 -71°", "energy_above_the_lowest_ev": 0.070}

### C=C(CO/C=C/C#N)[N+](=O)[O-]

{"conformer": "1", "shape": "C1-C2-C3-O4 0°; C2-C3-O4-C5 180°; C3-O4-C5-C6 0°; C1-C2-N9-O10 179°", "energy_above_the_lowest_ev": 0.000}
{"conformer": "2", "shape": "C1-C2-C3-O4 3°; C2-C3-O4-C5 83°; C3-O4-C5-C6 -5°; C1-C2-N9-O10 1°", "energy_above_the_lowest_ev": 0.039}
{"conformer": "3", "shape": "C1-C2-C3-O4 110°; C2-C3-O4-C5 177°; C3-O4-C5-C6 1°; C1-C2-N9-O10 168°", "energy_above_the_lowest_ev": 0.049}
{"conformer": "4", "shape": "C1-C2-C3-O4 2°; C2-C3-O4-C5 82°; C3-O4-C5-C6 -173°; C1-C2-N9-O10 -1°", "energy_above_the_lowest_ev": 0.059}
{"conformer": "5", "shape": "C1-C2-C3-O4 0°; C2-C3-O4-C5 180°; C3-O4-C5-C6 179°; C1-C2-N9-O10 0°", "energy_above_the_lowest_ev": 0.075}